Isomers of C9H18OSSi (computed, gas phase, 298.15 K, ±0.2 kcal/mol)

| isomer | ΔH relative to the lowest isomer listed (kcal/mol) |
| --- | --- |
| C[S@@](=O)/C=C/[C@@H]1C[C@H]1[Si](C)(C)C | 0.0 |
| C[S@@](=O)/C=C/[C@H]1C[C@H]1[Si](C)(C)C | 0.9 |
| C[S@@](=O)/C=C/[C@@H]1C[C@@H]1[Si](C)(C)C | 1.0 |
| C[S@@](=O)/C=C/[C@H]1C[C@@H]1[Si](C)(C)C | 1.2 |